Reaction enthalpies from bond strengths, computed (gas phase, 298.15 K, bond dissociation enthalpies in kJ/mol, ±2 kJ/mol)

CC(C=O)CC1CC1 + bromine, BrBr → bromomethane, CBr + O=CC(Br)CC1CC1
Broken: C-C in CC(C=O)CC1CC1 333.0, Br-Br in bromine, BrBr 192.5
Formed: C-Br in bromomethane, CBr 293.5, C-Br in O=CC(Br)CC1CC1 252.7
ΔH = 525.5 - 546.2 = -20.7 kJ/mol

COC(C)=NCc1ccc([N+](=O)[O-])cc1 + methane, C → CCc1ccc([N+](=O)[O-])cc1 + COC(C)=N
Broken: C-N in COC(C)=NCc1ccc([N+](=O)[O-])cc1 282.8, C-H in methane, C 438.0
Formed: C-C in CCc1ccc([N+](=O)[O-])cc1 323.2, N-H in COC(C)=N 411.0
ΔH = 720.8 - 734.2 = -13.4 kJ/mol